Deprotonation enthalpies (calculated, gas phase, 298.15 K, machine-learned potential, ±2 kJ/mol)

NCC1CNC1=O

ion formed: atom; deprotonation enthalpy (kJ/mol)
- NCC1C[N-]C1=O: N; 1490
- NC[C-]1CNC1=O: C; 1562
- [NH-]CC1CNC1=O: N; 1624

O=Cc1nc(NC(=O)C2COCC3CCCCC32)n[nH]1

- O=Cc1nc(NC(=O)C2COCC3CCCCC32)n[n-]1: N; 1351
- O=Cc1nc([N-]C(=O)C2COCC3CCCCC32)n[nH]1: N; 1423
- O=Cc1nc(NC(=O)[C-]2COCC3CCCCC23)n[nH]1: C; 1531

CC(C)(C)CNC(=O)NCC1CC1

- CC(C)(C)C[N-]C(=O)NCC1CC1: N; 1497
- CC(C)(C)CNC(=O)[N-]CC1CC1: N; 1500

O=C(O)CF

- O=C([O-])CF: O; 1412
- O=C(O)[CH-]F: C; 1538

C#Cc1coc(NC(C)=O)n1

- C#Cc1coc([N-]C(C)=O)n1: N; 1420
- C#Cc1coc(NC([CH2-])=O)n1: C; 1511
- [C-]#Cc1coc(NC(C)=O)n1: C; 1529

Cc1ccc(CCCO)cc1

- Cc1ccc(CCC[O-])cc1: O; 1553

O=[N+]([O-])c1cnc(O)nc1

- O=[N+]([O-])c1cnc([O-])nc1: O; 1345

C#Cc1cc(NC(C)=O)cc(N(C)C)c1

- C#Cc1cc([N-]C(C)=O)cc(N(C)C)c1: N; 1449
- C#Cc1cc(NC([CH2-])=O)cc(N(C)C)c1: C; 1529
- [C-]#Cc1cc(NC(C)=O)cc(N(C)C)c1: C; 1549

CCc1ccc2nc(C(C)(C)C)[nH]c2c1

- CCc1ccc2nc(C(C)(C)C)[n-]c2c1: N; 1425

CC(CCCl)C(=O)OO

- CC(CCCl)C(=O)O[O-]: O; 1460
- C[C-](CCCl)C(=O)OO: C; 1475